**Computed bonds broken and formed (gas phase, 298.15 K, bond dissociation enthalpies in kJ/mol, from a machine-learned potential, ±1.9 kJ/mol)**

C=NCC(=C)C + hydrogen chloride, Cl → C=NCCl + propene, C=CC: ΔH 45.9 kJ/mol
  broken: C-C in C=NCC(=C)C 360.1, Cl-H in hydrogen chloride, Cl 431.1
  formed: C-Cl in C=NCCl 294.9, C-H in propene, C=CC 450.4

C=NCC(C)(C)C + hydrogen peroxide, OO → C=NO + CC(C)(C)CO: ΔH -131.4 kJ/mol
  broken: N-C in C=NCC(C)(C)C 312.3, O-O in hydrogen peroxide, OO 209.5
  formed: N-O in C=NO 256.0, C-O in CC(C)(C)CO 397.2

C=NCC(F)(F)F + ammonia, N → NF + C=NCC(F)F: ΔH 259.5 kJ/mol
  broken: F-C in C=NCC(F)(F)F 532.8, N-H in ammonia, N 448.6
  formed: F-N in NF 291.8, C-H in C=NCC(F)F 430.1

C=NCC1CCC1 + hydrogen fluoride, F → C=NCF + cyclobutane, C1CCC1: ΔH 45.4 kJ/mol
  broken: C-C in C=NCC1CCC1 329.2, F-H in hydrogen fluoride, F 570.3
  formed: C-F in C=NCF 436.5, C-H in cyclobutane, C1CCC1 417.6

C=NCCC + bromine, BrBr → hydrogen bromide, Br + C=NCCCBr: ΔH -50.1 kJ/mol
  broken: H-C in C=NCCC 424.8, Br-Br in bromine, BrBr 192.5
  formed: H-Br in hydrogen bromide, Br 364.7, C-Br in C=NCCCBr 302.7

C=NCCC(C)=O + ammonia, N → acetamide, CC(N)=O + C=NCC: ΔH -33.7 kJ/mol
  broken: C-C in C=NCCC(C)=O 355.5, N-H in ammonia, N 448.6
  formed: C-N in acetamide, CC(N)=O 410.2, C-H in C=NCC 427.6

C=NCCF + water, O → C=NO + CCF: ΔH 120.5 kJ/mol
  broken: N-C in C=NCCF 310.7, O-H in water, O 496.4
  formed: N-O in C=NO 256.0, C-H in CCF 430.6

C=NCCO + hydrogen, [H][H] → C=NC + methanol, CO: ΔH -17.6 kJ/mol
  broken: C-C in C=NCCO 318.7, H-H in hydrogen, [H][H] 435.4
  formed: C-H in C=NC 370.1, C-H in methanol, CO 401.6